Heats of reaction, computed (gas phase, 298.15 K, machine-learned potential, ±4 kJ/mol)

reaction                                                                                                         ΔH (kJ/mol)  Gibbs energy of reaction (kJ/mol)
CP(CF)c1cncc([Si](C)(C)C)c1 + chlorine (ClCl) → CP(CF)c1cnc(Cl)c([Si](C)(C)C)c1 + hydrogen chloride (Cl)         -133.9       -130.1
CP(CF)c1cncc([Si](C)(C)C)c1 + chlorine (ClCl) → CP(CF)c1cncc([Si](C)(C)C)c1Cl + hydrogen chloride (Cl)           -124.4       -119.1
CP(CF)c1cncc([Si](C)(C)C)c1 + nitric acid (O[N+](=O)[O-]) → CP(CF)c1cncc([Si](C)(C)C)c1[N+](=O)[O-] + water (O)  -114.2       -104.9
CP(CF)c1cncc([Si](C)(C)C)c1 + chlorine (ClCl) → CP(c1cncc([Si](C)(C)C)c1)C(F)Cl + hydrogen chloride (Cl)         -123.2       -119.8